## Computed geometry and vibrations (isolated molecules, Å, at the energy minimum)

### CC[C@H]1CC[C@@H]2N(CCO)CC[C@@]12C, C12H23NO

Harmonic vibrations (cm^-1): 50, 54, 86, 101, 124, 158, 161, 203, 222, 240, 281, 302, 306, 331, 356, 395, 445, 470, 508, 538, 549, 600, 622, 691, 755, 787, 816, 834, 870, 888, 909, 925, 939, 949, 981, 984, 996, 1007, 1030, 1044, 1071, 1097, 1104, 1127, 1132, 1151, 1184, 1200, 1208, 1220, 1232, 1236, 1240, 1260, 1269, 1281, 1296, 1304, 1319, 1335, 1341, 1350, 1357, 1370, 1375, 1397, 1404, 1410, 1418, 1434, 1451, 1486, 1490, 1494, 1498, 1504, 1508, 1510, 1514, 1524, 1525, 1529, 2874, 2938, 2990, 3004, 3019, 3030, 3035, 3036, 3054, 3062, 3065, 3067, 3070, 3075, 3097, 3098, 3104, 3110, 3114, 3116, 3117, 3126, 3738
Zero-point energy: 213.9 kcal/mol
Entropy at 298.15 K (vibrations below 60 cm^-1 counted as 60): 498.4 J/(mol K)
Rotational constants (GHz): 1.423, 0.388, 0.371

37
CC[C@H]1CC[C@@H]2N(CCO)CC[C@@]12C
H -0.5730 -2.4453 0.9222
C 0.1115 1.6936 -0.6806
C -0.7057 0.9834 -1.7987
H 0.9369 -2.2356 0.0391
H 0.1311 -1.1080 2.7338
H -0.2862 1.1571 -2.7896
N -0.6847 -0.4705 -1.4844
C -1.9187 -1.1545 -1.8262
H 2.7584 0.9251 -0.6655
H 0.3883 2.4379 2.0423
C 2.0330 0.1123 -0.7266
H -0.5629 2.2318 -0.0163
H -1.8876 -2.1478 -1.3756
C 0.7738 0.5201 0.0423
H 1.8210 -0.0832 -1.7764
C -0.3416 -0.5072 -0.0786
H -2.8039 -0.6252 -1.4383
C -2.0153 -1.3017 -3.3329
H -0.8022 1.1829 2.3253
H 1.7217 1.6592 3.9930
H 1.7360 -1.5507 2.2029
H 0.8242 2.4078 -1.0910
H -2.1456 -0.3174 -3.7962
C 0.2619 1.4191 2.4157
H 0.5522 0.3826 4.3058
H 2.5011 -0.7758 -0.3032
C 0.6738 1.3788 3.8817
H -1.7381 1.3523 -1.8093
O -0.8602 -1.9395 -3.8392
C 0.1919 -1.7217 0.6452
H -0.1410 -1.6249 -3.2775
C 1.0824 0.4684 1.5496
H 2.1361 0.7080 1.7157
H -1.1928 -0.1250 0.5185
C 0.8239 -1.0426 1.8941
H -2.8767 -1.9122 -3.5987
H 0.0773 2.0680 4.4778

### CC(=O)C=C=CO, C5H6O2

Harmonic vibrations (cm^-1): 56, 86, 104, 195, 255, 327, 422, 472, 529, 570, 654, 798, 814, 913, 1008, 1011, 1045, 1177, 1265, 1272, 1341, 1399, 1464, 1471, 1481, 1747, 2014, 3052, 3122, 3157, 3169, 3212, 3822
Zero-point energy: 62.1 kcal/mol
Entropy at 298.15 K (vibrations below 60 cm^-1 counted as 60): 369.7 J/(mol K)
Rotational constants (GHz): 6.958, 1.269, 1.144

13
CC(=O)C=C=CO
H 2.5530 -0.7408 1.1318
C 0.1253 -0.7681 0.8204
H -0.9107 -2.1207 -0.4034
C -0.9711 -0.1316 -1.2996
H -1.0016 1.7072 -0.2073
C -0.5746 1.3094 -1.1272
H 0.5082 1.3947 -1.0407
H -0.9265 1.8807 -1.9796
O -1.5953 -0.5242 -2.2634
C -0.5766 -1.1025 -0.2390
O 2.1888 -0.4140 1.9590
H 0.3560 -0.0777 2.7810
C 0.8252 -0.4124 1.8681

### CO[C@H]1[C@H](F)CC[C@H]1C(F)(F)O[C@H](C)CO, C10H17F3O3

Harmonic vibrations (cm^-1): 28, 37, 73, 85, 95, 127, 141, 156, 167, 182, 204, 220, 243, 270, 282, 309, 330, 380, 411, 421, 462, 487, 504, 562, 580, 602, 674, 743, 782, 817, 847, 860, 908, 922, 934, 949, 979, 992, 1009, 1051, 1084, 1091, 1103, 1109, 1120, 1152, 1167, 1176, 1184, 1199, 1225, 1228, 1244, 1265, 1292, 1293, 1318, 1328, 1331, 1344, 1357, 1383, 1394, 1402, 1411, 1418, 1428, 1457, 1477, 1485, 1497, 1504, 1507, 1510, 1511, 1515, 2996, 3016, 3047, 3053, 3072, 3081, 3090, 3092, 3100, 3103, 3112, 3128, 3128, 3142, 3146, 3152, 3730
Zero-point energy: 172.3 kcal/mol
Entropy at 298.15 K (vibrations below 60 cm^-1 counted as 60): 541.8 J/(mol K)
Rotational constants (GHz): 0.827, 0.389, 0.319

33
CO[C@H]1[C@H](F)CC[C@H]1C(F)(F)O[C@H](C)CO
H 1.8576 0.0394 -2.2763
C 0.7663 0.7277 2.5692
H 1.7490 2.4204 1.6294
H -2.3587 -2.9769 -1.2872
O -1.3670 0.8150 -2.3837
F -1.3386 1.1059 0.6840
H 1.8245 -0.8868 -0.2022
H -2.9540 -0.0909 -0.4636
H -3.2062 -2.4833 0.1837
H -3.9446 -2.1993 -1.3979
O 1.0950 1.0005 -0.6066
H 2.6857 1.7492 2.9711
O -1.0708 -0.9249 -0.2187
H 1.4452 1.7587 -2.4472
C 1.5404 0.0284 0.3223
F 3.2922 -0.4781 1.8152
H -0.6976 0.8422 -1.6881
C -2.3368 -0.8618 -0.9218
H -0.0723 1.3936 2.7529
H 2.9198 1.2846 -1.5790
C 2.6981 0.5920 1.1434
C -1.9812 -0.4507 -2.3347
C 1.8827 1.0162 -1.7871
H -1.3346 -1.2253 -2.7639
H -2.8882 -0.3937 -2.9359
C -0.9436 -0.1783 0.8981
H 3.4703 1.0681 0.5432
C 0.4771 -0.2436 1.4015
C -3.0030 -2.2151 -0.8502
H 0.9471 0.1629 3.4799
C 2.0239 1.5005 2.1447
H 0.6188 -1.2712 1.7319
F -1.7963 -0.6255 1.8736

### CO[C@H]1[C@H](F)CC[C@H]1C(F)(F)O[C@@H](C)CO, C10H17F3O3

Harmonic vibrations (cm^-1): 18, 41, 67, 78, 94, 107, 130, 144, 155, 176, 202, 228, 241, 260, 272, 322, 355, 368, 388, 406, 456, 492, 556, 567, 591, 664, 681, 746, 772, 804, 820, 871, 900, 919, 944, 966, 973, 1001, 1015, 1034, 1066, 1087, 1089, 1095, 1115, 1140, 1157, 1173, 1184, 1189, 1212, 1233, 1250, 1258, 1289, 1302, 1333, 1336, 1342, 1355, 1357, 1376, 1391, 1399, 1407, 1420, 1432, 1460, 1477, 1490, 1494, 1503, 1508, 1514, 1515, 1517, 3016, 3039, 3052, 3058, 3077, 3080, 3081, 3088, 3092, 3101, 3110, 3127, 3132, 3145, 3147, 3150, 3732
Zero-point energy: 172.3 kcal/mol
Entropy at 298.15 K (vibrations below 60 cm^-1 counted as 60): 546.4 J/(mol K)
Rotational constants (GHz): 0.801, 0.395, 0.332

33
CO[C@H]1[C@H](F)CC[C@H]1C(F)(F)O[C@@H](C)CO
H 0.5245 -0.8220 -1.9653
C 1.0036 -1.7847 1.6337
H -2.3527 -0.6310 -1.0911
H -0.3789 3.5660 -0.0619
H -0.9281 -1.2865 -2.8385
O -0.0598 1.5054 -0.0035
C -0.5222 0.8766 -2.8454
H 0.8357 2.9577 1.0828
F -1.3170 -2.5467 0.0276
C -0.1380 2.7670 0.6417
H 0.4735 1.3163 -2.8479
H 2.9728 -1.8781 0.7992
C -0.8736 -1.2689 0.2406
H -0.8940 2.7459 1.4299
C -1.4302 1.7235 -1.9714
H -1.2178 2.7902 -2.0064
F -1.5136 -0.8822 1.3874
F -2.7565 1.5539 -2.3727
H 1.8823 -0.8936 3.3799
C -0.4949 -0.5252 -2.1950
H 2.0193 -3.3581 0.5829
C 2.2548 -2.5472 1.2682
H -2.1217 1.4074 0.0765
H 0.2700 -2.4419 2.1013
H 2.7051 -2.9664 2.1671
O 2.0081 0.4076 1.8352
H 1.4729 0.6325 1.0630
C 1.2786 -0.5819 2.5281
O 0.4614 -1.2664 0.3953
C -1.2956 1.1176 -0.5767
H 0.3336 -0.1814 2.9016
H -0.8916 0.8729 -3.8682
C -1.3099 -0.3781 -0.8980